**Heats of reaction, calculated (gas phase, 298.15 K, ±0.03 eV)**

| reaction | type | heat of reaction (eV) | ΔG (eV) | log10 K |
| --- | --- | --- | --- | --- |
| C#CCCS(N)(=O)=O + ClCl ⇌ C#CC(Cl)CS(N)(=O)=O + Cl | chlorination of a saturated carbon | -1.059 | -1.010 | 17.1 |